Conformers, calculated (gas phase, atoms numbered as in the SMILES, hydrogens last, ±0.4 kJ/mol)

**CO[C@@]1(C)C[C@@H]2COCS[C@H]2N[C@@H]1/N=C\c1ccnnc1**

| conformer | shape | relative energy (kJ/mol) |
| --- | --- | --- |
| 1 | C1-O2-C3-C4 74°; N12-C13-N14-C15 122°; N14-C15-C16-C17 124°; O2 on C3 axial; C4 on C3 equatorial; C7 on C6 equatorial; S10 on C11 equatorial; N14 on C13 axial; C5 on C6 equatorial; N12 on C11 equatorial | 0.00 |
| 2 | C1-O2-C3-C4 73°; N12-C13-N14-C15 111°; N14-C15-C16-C17 -51°; O2 on C3 axial; C4 on C3 equatorial; C7 on C6 equatorial; S10 on C11 equatorial; N14 on C13 axial; C5 on C6 equatorial; N12 on C11 equatorial | 0.08 |
| 3 | C1-O2-C3-C4 73°; N12-C13-N14-C15 122°; N14-C15-C16-C17 -59°; O2 on C3 axial; C4 on C3 equatorial; C7 on C6 equatorial; S10 on C11 equatorial; N14 on C13 axial; C5 on C6 equatorial; N12 on C11 equatorial | 0.13 |
| 4 | C1-O2-C3-C4 -66°; N12-C13-N14-C15 90°; N14-C15-C16-C17 -40° | 1.61 |
| 5 | C1-O2-C3-C4 -71°; N12-C13-N14-C15 113°; N14-C15-C16-C17 132°; O2 on C3 axial; C4 on C3 equatorial; C7 on C6 equatorial; S10 on C11 equatorial; N14 on C13 axial; C5 on C6 equatorial; N12 on C11 equatorial | 3.82 |

**CN(CC=O)C(=O)Cc1ccccc1**

| conformer | shape | relative energy (kJ/mol) |
| --- | --- | --- |
| 1 | C1-N2-C3-C4 79°; N2-C3-C4-O5 -3°; C1-N2-C6-O7 -166°; N2-C6-C8-C9 -74°; C6-C8-C9-C10 -35° | 0.00 |
| 2 | C1-N2-C3-C4 76°; N2-C3-C4-O5 -1°; C1-N2-C6-O7 -170°; N2-C6-C8-C9 75°; C6-C8-C9-C10 -134° | 0.99 |
| 3 | C1-N2-C3-C4 74°; N2-C3-C4-O5 -158°; C1-N2-C6-O7 4°; N2-C6-C8-C9 74°; C6-C8-C9-C10 51° | 3.74 |
| 4 | C1-N2-C3-C4 73°; N2-C3-C4-O5 -4°; C1-N2-C6-O7 5°; N2-C6-C8-C9 75°; C6-C8-C9-C10 -130° | 4.07 |
| 5 | C1-N2-C3-C4 83°; N2-C3-C4-O5 7°; C1-N2-C6-O7 8°; N2-C6-C8-C9 -72°; C6-C8-C9-C10 141° | 5.01 |

**C#C[C@@]1(P(C)C)CCC[C@@](Cl)(C#C)NC1**

| conformer | shape | relative energy (kJ/mol) |
| --- | --- | --- |
| 1 | C2-C3-P4-C5 -46° | 0.00 |
| 2 | C2-C3-P4-C5 72° | 9.42 |
| 3 | C2-C3-P4-C5 -52° | 10.55 |
| 4 | C2-C3-P4-C5 50° | 12.64 |

**C#C[C@@]1(P(C)C)CCC[C@](Cl)(C#C)NC1**

| conformer | shape | relative energy (kJ/mol) |
| --- | --- | --- |
| 1 | C2-C3-P4-C5 -44° | 0.00 |
| 2 | C2-C3-P4-C5 -49° | 2.79 |
| 3 | C2-C3-P4-C5 70° | 7.50 |
| 4 | C2-C3-P4-C5 55° | 10.60 |
| 5 | C2-C3-P4-C5 -56° | 13.30 |

**C=C[C@@H](O/C=C\C#N)B(O)O**

| conformer | shape | relative energy (kJ/mol) |
| --- | --- | --- |
| 1 | C1-C2-C3-O4 127°; C2-C3-O4-C5 -66°; C3-O4-C5-C6 -180°; C2-C3-B9-O10 -117°; C3-B9-O10-H18 -1° | 0.00 |
| 2 | C1-C2-C3-O4 131°; C2-C3-O4-C5 -168°; C3-O4-C5-C6 7°; C2-C3-B9-O10 114°; C3-B9-O10-H18 15°; hydrogen bond O10-H···N8 2.16 Å | 8.53 |
| 3 | C1-C2-C3-O4 -5°; C2-C3-O4-C5 -163°; C3-O4-C5-C6 -7°; C2-C3-B9-O10 59°; C3-B9-O10-H18 175° | 20.64 |
| 4 | C1-C2-C3-O4 133°; C2-C3-O4-C5 -164°; C3-O4-C5-C6 -6°; C2-C3-B9-O10 64°; C3-B9-O10-H18 173° | 25.13 |

**CN(CCc1cncnn1)c1cnno1**

| conformer | shape | relative energy (kJ/mol) |
| --- | --- | --- |
| 1 | C1-N2-C3-C4 66°; N2-C3-C4-C5 56°; C3-C4-C5-C6 90°; C1-N2-C11-C12 12° | 0.00 |
| 2 | C1-N2-C3-C4 112°; N2-C3-C4-C5 -55°; C3-C4-C5-C6 101°; C1-N2-C11-C12 -4° | 3.37 |
| 3 | C1-N2-C3-C4 75°; N2-C3-C4-C5 -179°; C3-C4-C5-C6 -104°; C1-N2-C11-C12 13° | 4.84 |
| 4 | C1-N2-C3-C4 -94°; N2-C3-C4-C5 -63°; C3-C4-C5-C6 97°; C1-N2-C11-C12 -173° | 6.08 |
| 5 | C1-N2-C3-C4 115°; N2-C3-C4-C5 -58°; C3-C4-C5-C6 99°; C1-N2-C11-C12 169° | 6.55 |